**Isomers, calculated (isolated molecules, 298.15 K, ±0.3 kcal/mol)**

C2H3F3O2

| isomer | enthalpy above the lowest of these (kcal/mol) |
| --- | --- |
| OOCC(F)(F)F | 62.6 |
| OCOC(F)(F)F | 0.0 |

C13H17N3O3S

| isomer | enthalpy above the lowest of these (kcal/mol) |
| --- | --- |
| C[C@@H](CC(=O)c1ccnnc1)[C@@H]1CCO[C@@H](C(N)=O)S1 | 3.6 |
| C[C@@H](CC(=O)c1ccnnc1)[C@H]1CCO[C@@H](C(N)=O)S1 | 2.8 |
| C[C@@H](CC(=O)c1ccnnc1)[C@@H]1CCO[C@H](C(N)=O)S1 | 1.5 |
| C[C@@H](CC(=O)c1ccnnc1)[C@H]1CCO[C@H](C(N)=O)S1 | 0.0 |

C2H4O3S

| isomer | enthalpy above the lowest of these (kcal/mol) |
| --- | --- |
| C[S@@](=O)/C=[O+]\[O-] | 73.6 |
| S[C@@H]1COOO1 | 71.2 |
| S[C@@H]1OCOO1 | 23.9 |
| O=C(CS)OO | 0.0 |

C13H17BN2O4S

| isomer | enthalpy above the lowest of these (kcal/mol) |
| --- | --- |
| O=C(O[C@@H]1CCC[C@@H]2N[C@@H](B(O)O)S[C@@H]21)c1ccccn1 | 3.4 |
| O=C(O[C@@H]1CCC[C@@H]2N[C@H](B(O)O)S[C@@H]21)c1ccccn1 | 1.5 |
| O=C(O[C@@H]1CCC[C@@H]2N[C@@H](B(O)O)S[C@H]21)c1ccccn1 | 0.4 |
| O=C(O[C@@H]1CCC[C@@H]2N[C@H](B(O)O)S[C@H]21)c1ccccn1 | 0.0 |